Calculated conformers (isolated molecules, atoms numbered as in the SMILES, hydrogens last, from a machine-learned potential, ±0.1 kcal/mol)

N#Cc1cccc(C(=O)Nc2nnn[nH]2)c1

conformer	shape	relative energy (kcal/mol)
1	C6-C7-C8-O9 22°; C7-C8-N10-C11 -180°; C8-N10-C11-N12 -179°; hydrogen bond N15-H···O9 2.14 Å	0.00
2	C6-C7-C8-O9 -158°; C7-C8-N10-C11 -180°; C8-N10-C11-N12 -179°; hydrogen bond N15-H···O9 2.14 Å	0.01

N#Cc1cccc([C@H](CO)[C@H]2CC[C@H]3CCSC[C@H]3C2(N)N)c1Br

conformer	shape	relative energy (kcal/mol)
1	C6-C7-C8-C9 32°; C7-C8-C9-O10 158°; C8-C9-O10-H31 3°; C7-C8-C11-C12 57°; C19-C20-N21-H45 58°; hydrogen bond O10-H···N21 1.93 Å; hydrogen bond N22-H···O10 2.07 Å	0.00
2	C6-C7-C8-C9 31°; C7-C8-C9-O10 166°; C8-C9-O10-H31 53°; C7-C8-C11-C12 76°; C19-C20-N21-H45 -92°; hydrogen bond O10-H···N21 1.85 Å	3.70
3	C6-C7-C8-C9 -108°; C7-C8-C9-O10 53°; C8-C9-O10-H31 -68°; C7-C8-C11-C12 -179°; C19-C20-N21-H45 -65°	4.90
4	C6-C7-C8-C9 59°; C7-C8-C9-O10 -56°; C8-C9-O10-H31 -51°; C7-C8-C11-C12 -65°; C19-C20-N21-H45 75°; hydrogen bond O10-H···N21 1.84 Å	5.01
5	C6-C7-C8-C9 32°; C7-C8-C9-O10 49°; C8-C9-O10-H31 63°; C7-C8-C11-C12 64°; C19-C20-N21-H45 40°	5.76

N#Cc1cccc([C@H](CO)[C@H]2CC[C@H]3CCSC[C@@H]3C2(N)N)c1Br

conformer	shape	relative energy (kcal/mol)
1	C6-C7-C8-C9 32°; C7-C8-C9-O10 157°; C8-C9-O10-H31 4°; C7-C8-C11-C12 58°; C19-C20-N21-H45 55°; hydrogen bond O10-H···N21 1.92 Å; hydrogen bond N22-H···O10 2.09 Å	0.00
2	C6-C7-C8-C9 -109°; C7-C8-C9-O10 56°; C8-C9-O10-H31 -67°; C7-C8-C11-C12 152°; C19-C20-N21-H45 -61°; C8 on C11 axial; C15 on C14 equatorial; C18 on C19 equatorial; N21 on C20 axial; N22 on C20 equatorial; C13 on C14 equatorial; C20 on C19 equatorial	0.37
3	C6-C7-C8-C9 32°; C7-C8-C9-O10 158°; C8-C9-O10-H31 4°; C7-C8-C11-C12 58°; C19-C20-N21-H45 53°; hydrogen bond O10-H···N22 1.93 Å; hydrogen bond N21-H···O10 2.10 Å	0.81
4	C6-C7-C8-C9 -116°; C7-C8-C9-O10 128°; C8-C9-O10-H31 180°; C7-C8-C11-C12 -174°; C19-C20-N21-H45 -168°; C8 on C11 axial; C15 on C14 equatorial; C18 on C19 equatorial; N21 on C20 axial; N22 on C20 equatorial; C13 on C14 equatorial; C20 on C19 equatorial	1.11
5	C6-C7-C8-C9 35°; C7-C8-C9-O10 52°; C8-C9-O10-H31 54°; C7-C8-C11-C12 58°; C19-C20-N21-H45 -63°; C8 on C11 axial; C15 on C14 equatorial; C18 on C19 equatorial; N21 on C20 axial; N22 on C20 equatorial; C13 on C14 equatorial; C20 on C19 equatorial	2.06

N#Cc1cccc([C@H](CO)[C@H]2CC[C@@H]3CCSC[C@@H]3C2(N)N)c1Br

conformer	shape	relative energy (kcal/mol)
1	C6-C7-C8-C9 80°; C7-C8-C9-O10 168°; C8-C9-O10-H31 -170°; C7-C8-C11-C12 113°; C19-C20-N21-H45 51°; C8 on C11 equatorial; C15 on C14 equatorial; C18 on C19 axial; N21 on C20 equatorial; N22 on C20 axial; C13 on C14 axial; C20 on C19 equatorial; hydrogen bond N22-H···O10 2.29 Å	0.00
2	C6-C7-C8-C9 -118°; C7-C8-C9-O10 138°; C8-C9-O10-H31 -72°; C7-C8-C11-C12 -176°; C19-C20-N21-H45 42°; C8 on C11 equatorial; C15 on C14 equatorial; C18 on C19 axial; N21 on C20 equatorial; N22 on C20 axial; C13 on C14 axial; C20 on C19 equatorial	0.11
3	C6-C7-C8-C9 -102°; C7-C8-C9-O10 -96°; C8-C9-O10-H31 64°; C7-C8-C11-C12 -176°; C19-C20-N21-H45 -66°; C8 on C11 equatorial; C15 on C14 equatorial; C18 on C19 axial; N21 on C20 equatorial; N22 on C20 axial; C13 on C14 axial; C20 on C19 equatorial	1.69
4	C6-C7-C8-C9 32°; C7-C8-C9-O10 -82°; C8-C9-O10-H31 -75°; C7-C8-C11-C12 50°; C19-C20-N21-H45 174°; hydrogen bond O10-H···N22 1.95 Å	3.18
5	C6-C7-C8-C9 -137°; C7-C8-C9-O10 53°; C8-C9-O10-H31 -165°; C7-C8-C11-C12 -63°; C19-C20-N21-H45 43°; C8 on C11 equatorial; C15 on C14 equatorial; C18 on C19 axial; N21 on C20 equatorial; N22 on C20 axial; C13 on C14 axial; C20 on C19 equatorial	4.93

N#Cc1cccc(/C=N/OC=O)c1

conformer	shape	relative energy (kcal/mol)
1	C6-C7-C8-N9 0°; C8-N9-O10-C11 180°; N9-O10-C11-O12 -180°	0.00
2	C6-C7-C8-N9 180°; C8-N9-O10-C11 180°; N9-O10-C11-O12 -180°	0.06
3	C6-C7-C8-N9 0°; C8-N9-O10-C11 -179°; N9-O10-C11-O12 0°	0.98
4	C6-C7-C8-N9 -179°; C8-N9-O10-C11 -177°; N9-O10-C11-O12 2°	1.42

N#Cc1cccc(/C=N/c2[nH]nnc2OCS(N)(=O)=O)c1

conformer	shape	relative energy (kcal/mol)
1	C6-C7-C8-N9 -2°; C8-N9-C10-N11 175°; N13-C14-O15-C16 4°; C14-O15-C16-S17 -95°; O15-C16-S17-N18 59°	0.00
2	C6-C7-C8-N9 2°; C8-N9-C10-N11 -175°; N13-C14-O15-C16 -10°; C14-O15-C16-S17 96°; O15-C16-S17-N18 -58°	0.03
3	C6-C7-C8-N9 -7°; C8-N9-C10-N11 170°; N13-C14-O15-C16 -44°; C14-O15-C16-S17 -92°; O15-C16-S17-N18 68°	0.22
4	C6-C7-C8-N9 178°; C8-N9-C10-N11 176°; N13-C14-O15-C16 -2°; C14-O15-C16-S17 164°; O15-C16-S17-N18 -68°	1.05
5	C6-C7-C8-N9 -180°; C8-N9-C10-N11 -180°; N13-C14-O15-C16 -3°; C14-O15-C16-S17 -176°; O15-C16-S17-N18 180°	1.47